Reaction enthalpies from bond strengths, computed (isolated molecules, 298.15 K, bond dissociation enthalpies in kJ/mol, ±1.9 kJ/mol)

CC(=O)CC=O + ClCl (chlorine) → O=CCl + CC(=O)CCl: ΔH -106 kJ/mol
  broken: C-C in CC(=O)CC=O 318, Cl-Cl in ClCl (chlorine) 242
  formed: C-Cl in O=CCl 347, C-Cl in CC(=O)CCl 319